Reaction enthalpies from bond strengths (computed, isolated molecules, 298.15 K, bond dissociation enthalpies in kJ/mol, from a machine-learned potential, ±2 kJ/mol)

CC(=O)Nc1ccc(C(=O)O)o1 + ClCl (chlorine) → CC(=O)Nc1ccc(Cl)o1 + O=C(O)Cl
Broken: C-C in CC(=O)Nc1ccc(C(=O)O)o1 482.1, Cl-Cl in ClCl (chlorine) 242.0
Formed: C-Cl in CC(=O)Nc1ccc(Cl)o1 425.1, C-Cl in O=C(O)Cl 352.0
ΔH = 724.1 - 777.1 = -53.0 kJ/mol

CC(C)(C)CC=NCC1CC1 + ClCl (chlorine) → CCl (chloromethane) + CC(C)(Cl)CC=NCC1CC1
Broken: C-C in CC(C)(C)CC=NCC1CC1 365.2, Cl-Cl in ClCl (chlorine) 242.0
Formed: C-Cl in CCl (chloromethane) 349.7, C-Cl in CC(C)(Cl)CC=NCC1CC1 355.9
ΔH = 607.2 - 705.6 = -98.4 kJ/mol

BrC1CCCCC1Br + F (hydrogen fluoride) → FC1CCCCC1Br + Br (hydrogen bromide)
Broken: C-Br in BrC1CCCCC1Br 284.3, F-H in F (hydrogen fluoride) 570.3
Formed: C-F in FC1CCCCC1Br 463.5, Br-H in Br (hydrogen bromide) 364.7
ΔH = 854.6 - 828.2 = 26.4 kJ/mol